Bonds broken and formed, computed (gas phase, 298.15 K, bond dissociation enthalpies in kcal/mol, from a machine-learned potential, ±0.5 kcal/mol):

CN(C)CSCO + hydrogen fluoride (F) → OCSCF + dimethylamine (CNC); broken C-N in CN(C)CSCO 76.5, F-H in hydrogen fluoride (F) 136.3; formed C-F in OCSCF 105.5, N-H in dimethylamine (CNC) 93.8; ΔH 212.8 - 199.3 = 13.5 kcal/mol